# Electron affinities of radicals (calculated, gas phase, 298.15 K, machine-learned potential, ±0.6 kcal/mol)

radical: anion, electron affinity (kcal/mol)
[NH]c1ccc(CC(Cl)c2ccc(Cl)cc2)cc1: [NH-]c1ccc(CC(Cl)c2ccc(Cl)cc2)cc1, 45.4